Calculated positions (Å), relaxed molecules. Atoms in the order of the SMILES, hydrogens last

C1: at (-1.124, 5.389, -1.476)
C2: at (-0.365, 4.084, -1.405)
O3: at (0.735, 3.946, -1.903)
N4: at (-1.023, 3.101, -0.713)
C5: at (-0.596, 1.798, -0.410)
C6: at (-1.459, 1.006, 0.349)
C7: at (-1.111, -0.293, 0.685)
C8: at (0.106, -0.852, 0.278)
Si9: at (0.598, -2.607, 0.703)
C10: at (0.836, -3.575, -0.877)
C11: at (-0.747, -3.390, 1.735)
C12: at (2.203, -2.584, 1.659)
C13: at (0.952, -0.036, -0.482)
C14: at (0.626, 1.270, -0.830)
H15: at (-0.927, 5.966, -0.574)
H16: at (-2.199, 5.240, -1.562)
H17: at (-0.763, 5.951, -2.331)
H18: at (-1.929, 3.347, -0.356)
H19: at (-2.409, 1.414, 0.677)
H20: at (-1.807, -0.877, 1.273)
H21: at (1.604, -3.118, -1.504)
H22: at (-0.086, -3.611, -1.459)
H23: at (1.144, -4.602, -0.668)
H24: at (-0.905, -2.845, 2.667)
H25: at (-0.479, -4.416, 1.993)
H26: at (-1.696, -3.422, 1.197)
H27: at (2.095, -2.031, 2.591)
H28: at (2.528, -3.597, 1.901)
H29: at (2.997, -2.109, 1.081)
H30: at (1.906, -0.422, -0.822)
H31: at (1.296, 1.875, -1.416)

Bonds of each atom but hydrogen, with their lengths:
C1: C2 1.511, H15 1.089, H16 1.089, H17 1.085
C2: C1 1.511, O3 1.215, N4 1.370
O3: C2 1.215
N4: C2 1.370, C5 1.404, H18 1.004
C5: N4 1.404, C6 1.396, C14 1.396
C6: C5 1.396, C7 1.386, H19 1.085
C7: C6 1.386, C8 1.400, H20 1.082
C8: C7 1.400, Si9 1.872, C13 1.400
Si9: C8 1.872, C10 1.868, C11 1.867, C12 1.868
C10: Si9 1.868, H21 1.092, H22 1.091, H23 1.092
C11: Si9 1.867, H24 1.091, H25 1.091, H26 1.091
C12: Si9 1.868, H27 1.089, H28 1.091, H29 1.091
C13: C8 1.400, C14 1.390, H30 1.084
C14: C5 1.396, C13 1.390, H31 1.076

Double bond: C2=O3
Aromatic bonds: C5:C6, C5:C14, C6:C7, C7:C8, C8:C13, C13:C14

SMILES: CC(=O)Nc1ccc([Si](C)(C)C)cc1

---

C1: at (-0.892, 1.035, -1.362)
N2: at (-0.176, 0.072, -0.539)
C3: at (-0.715, -0.026, 0.779)
C4: at (-0.625, -1.177, 1.453)
N5: at (0.005, -2.310, 0.948)
C6: at (1.259, 0.317, -0.524)
C7: at (1.616, 1.640, 0.032)
N8: at (1.830, 2.694, 0.459)
H9: at (-0.831, 2.055, -0.962)
H10: at (-0.477, 1.032, -2.369)
H11: at (-1.937, 0.742, -1.415)
H12: at (-1.153, 0.857, 1.231)
H13: at (-0.983, -1.241, 2.470)
H14: at (0.019, -2.319, -0.063)
H15: at (-0.333, -3.177, 1.328)
H16: at (1.746, -0.454, 0.073)
H17: at (1.648, 0.260, -1.541)

Bonds of each atom but hydrogen, with their lengths:
C1: N2 1.455, H9 1.097, H10 1.089, H11 1.087
N2: C1 1.455, C3 1.427, C6 1.456
C3: N2 1.427, C4 1.337, H12 1.084
C4: C3 1.337, N5 1.391, H13 1.080
N5: C4 1.391, H14 1.011, H15 1.005
C6: N2 1.456, C7 1.479, H16 1.090, H17 1.090
C7: C6 1.479, N8 1.157
N8: C7 1.157

Double bond: C3=C4
Triple bond: C7#N8

C3=C4 Z: N2 and N5 on the same side

SMILES: CN(/C=C\N)CC#N

---

C1: at (-2.099, -3.036, 1.502)
C2: at (-1.818, -1.622, 1.270)
C3: at (-1.595, -0.449, 1.098)
C4: at (-1.303, 0.960, 0.835)
C5: at (-0.818, 1.184, -0.598)
O6: at (-0.543, 2.547, -0.850)
C7: at (0.410, 0.349, -0.984)
O8: at (0.849, 0.714, -2.253)
S9: at (1.705, 0.620, 0.304)
C10: at (3.073, -0.064, -0.617)
O11: at (1.907, 2.106, 0.343)
H12: at (-1.311, -3.661, 1.086)
H13: at (-3.040, -3.323, 1.036)
H14: at (-2.169, -3.243, 2.568)
H15: at (-2.197, 1.565, 0.976)
H16: at (-0.555, 1.330, 1.540)
H17: at (-1.614, 0.902, -1.288)
H18: at (0.251, 2.770, -0.334)
H19: at (0.190, -0.719, -0.966)
H20: at (0.670, 1.661, -2.328)
H21: at (2.897, -1.129, -0.761)
H22: at (3.149, 0.452, -1.569)
H23: at (3.961, 0.090, -0.009)

Bonds of each atom but hydrogen, with their lengths:
C1: C2 1.460, H12 1.088, H13 1.089, H14 1.088
C2: C1 1.460, C3 1.206
C3: C2 1.206, C4 1.463
C4: C3 1.463, C5 1.529, H15 1.089, H16 1.092
C5: C4 1.529, O6 1.413, C7 1.534, H17 1.091
O6: C5 1.413, H18 0.973
C7: C5 1.534, O8 1.392, S9 1.846, H19 1.091
O8: C7 1.392, H20 0.967
S9: C7 1.846, C10 1.785, O11 1.500
C10: S9 1.785, H21 1.089, H22 1.086, H23 1.087
O11: S9 1.500

Double bond: S9=O11
Triple bond: C2#C3

C5 [C@@H]: H17, O6, C7 clockwise seen from C4
C7 [C@@H]: H19, O8, S9 clockwise seen from C5

SMILES: CC#CC[C@@H](O)[C@@H](O)[S@@](C)=O

---

C1: at (4.853, 2.196, 2.562)
O2: at (4.155, 0.966, 2.537)
C3: at (2.941, 0.961, 1.926)
C4: at (2.270, -0.264, 1.919)
C5: at (1.028, -0.371, 1.319)
C6: at (0.417, 0.734, 0.712)
C7: at (-0.907, 0.610, 0.067)
C8: at (-1.857, 1.631, 0.171)
C9: at (-3.099, 1.505, -0.434)
C10: at (-3.414, 0.355, -1.153)
C11: at (-2.483, -0.677, -1.277)
P12: at (-2.951, -2.148, -2.265)
C13: at (-1.558, -2.188, -3.465)
C14: at (-2.404, -3.501, -1.148)
C15: at (-1.237, -0.533, -0.663)
C16: at (1.100, 1.947, 0.733)
C17: at (2.352, 2.073, 1.331)
H18: at (5.783, 2.002, 3.083)
H19: at (5.067, 2.549, 1.553)
H20: at (4.287, 2.960, 3.100)
H21: at (2.737, -1.113, 2.396)
H22: at (0.511, -1.320, 1.341)
H23: at (-1.627, 2.515, 0.752)
H24: at (-3.828, 2.298, -0.337)
H25: at (-4.384, 0.252, -1.622)
H26: at (-0.585, -2.160, -2.974)
H27: at (-1.639, -1.337, -4.139)
H28: at (-1.628, -3.101, -4.056)
H29: at (-2.527, -4.452, -1.666)
H30: at (-3.036, -3.515, -0.261)
H31: at (-1.362, -3.403, -0.842)
H32: at (-0.492, -1.313, -0.766)
H33: at (0.662, 2.813, 0.252)
H34: at (2.851, 3.028, 1.315)

Bonds of each atom but hydrogen, with their lengths:
C1: O2 1.414, H18 1.084, H19 1.090, H20 1.092
O2: C1 1.414, C3 1.359
C3: O2 1.359, C4 1.397, C17 1.392
C4: C3 1.397, C5 1.383, H21 1.080
C5: C4 1.383, C6 1.401, H22 1.081
C6: C5 1.401, C7 1.478, C16 1.392
C7: C6 1.478, C8 1.398, C15 1.396
C8: C7 1.398, C9 1.387, H23 1.083
C9: C8 1.387, C10 1.392, H24 1.082
C10: C9 1.392, C11 1.395, H25 1.082
C11: C10 1.395, P12 1.833, C15 1.397
P12: C11 1.833, C13 1.839, C14 1.838
C13: P12 1.839, H26 1.090, H27 1.089, H28 1.090
C14: P12 1.838, H29 1.090, H30 1.089, H31 1.090
C15: C7 1.396, C11 1.397, H32 1.084
C16: C6 1.392, C17 1.393, H33 1.083
C17: C3 1.392, C16 1.393, H34 1.078

Aromatic bonds: C3:C4, C3:C17, C4:C5, C5:C6, C6:C16, C7:C8, C7:C15, C8:C9, C9:C10, C10:C11, C11:C15, C16:C17

SMILES: COc1ccc(-c2cccc(P(C)C)c2)cc1